# Calculated bond strengths of C=CCS(=O)(=O)NCC(=O)OC (isolated molecules, 298.15 K, ±0.5 kcal/mol)

bond	radicals formed	bond dissociation enthalpy (kcal/mol)
C-S	[CH2]C=C (allyl radical) + COC(=O)CN[S](=O)=O	59.7
N-S	C=CC[S](=O)=O + COC(=O)C[NH]	74.0
C-N	C=CCS([NH])(=O)=O + [CH2]C(=O)OC	84.3
C-H	C=CCS(=O)(=O)N[CH]C(=O)OC + [H] (hydrogen atom)	84.5
C-H	C=C[CH]S(=O)(=O)NCC(=O)OC + [H] (hydrogen atom)	86.0
C-C	[CH2]NS(=O)(=O)CC=C + CO[C]=O	87.4
C-O	C=CCS(=O)(=O)NCC([O])=O + [CH3] (methyl radical)	89.1
C-H	[CH2]OC(=O)CNS(=O)(=O)CC=C + [H] (hydrogen atom)	100.1
C-O	C=CCS(=O)(=O)NC[C]=O + C[O] (methoxy radical)	101.5
C-C	[CH]=C (vinyl radical) + [CH2]S(=O)(=O)NCC(=O)OC	102.4
N-H	C=CCS(=O)(=O)[N]CC(=O)OC + [H] (hydrogen atom)	103.4
C-H	C=[C]CS(=O)(=O)NCC(=O)OC + [H] (hydrogen atom)	109.8
C-H	[CH]=CCS(=O)(=O)NCC(=O)OC + [H] (hydrogen atom)	111.8